Enthalpies of homolysis (computed, gas phase, 298.15 K, ±2 kJ/mol)

CCc1cc(C(C)C)cc(Cc2ccccc2)n1

| bond | radicals formed | enthalpy of homolysis (kJ/mol) |
| --- | --- | --- |
| C-C | methyl radical, [CH3] + [CH2]c1cc(C(C)C)cc(Cc2ccccc2)n1 | 329.7 |
| C-C | ethyl radical, [CH2]C + CC(C)c1c[c]nc(Cc2ccccc2)c1 | 411.1 |
| C-C | CCc1c[c]cc(Cc2ccccc2)n1 + isopropyl radical, C[CH]C | 421.6 |
| C-C | C[CH]c1cc(CC)nc(Cc2ccccc2)c1 + methyl radical, [CH3] | 323.4 |
| C-C | CCc1cc(C(C)C)c[c]n1 + benzyl radical, [CH2]c1ccccc1 | 364.5 |
| C-C | [CH2]c1cc(C(C)C)cc(CC)n1 + phenyl radical, [c]1ccccc1 | 386.1 |
| C-H | [CH2]Cc1cc(C(C)C)cc(Cc2ccccc2)n1 + hydrogen atom, [H] | 426.4 |
| C-H | C[CH]c1cc(C(C)C)cc(Cc2ccccc2)n1 + hydrogen atom, [H] | 366.2 |
| C-H | CCc1[c]c(C(C)C)cc(Cc2ccccc2)n1 + hydrogen atom, [H] | 470.9 |
| C-H | CCc1cc([C](C)C)cc(Cc2ccccc2)n1 + hydrogen atom, [H] | 363.6 |
| C-H | [CH2]C(C)c1cc(CC)nc(Cc2ccccc2)c1 + hydrogen atom, [H] | 425.0 |
| C-H | CCc1cc(C(C)C)[c]c(Cc2ccccc2)n1 + hydrogen atom, [H] | 471.3 |
| C-H | CCc1cc(C(C)C)cc([CH]c2ccccc2)n1 + hydrogen atom, [H] | 352.3 |
| C-H | CCc1cc(C(C)C)cc(Cc2[c]cccc2)n1 + hydrogen atom, [H] | 470.4 |
| C-H | CCc1cc(C(C)C)cc(Cc2c[c]ccc2)n1 + hydrogen atom, [H] | 470.2 |
| C-H | CCc1cc(C(C)C)cc(Cc2cc[c]cc2)n1 + hydrogen atom, [H] | 471.9 |

CCc1cc(C(F)(F)F)cc(C=O)n1

| bond | radicals formed | enthalpy of homolysis (kJ/mol) |
| --- | --- | --- |
| C-C | methyl radical, [CH3] + [CH2]c1cc(C(F)(F)F)cc(C=O)n1 | 332.4 |
| C-C | ethyl radical, [CH2]C + O=Cc1cc(C(F)(F)F)c[c]n1 | 422.4 |
| C-C | CCc1c[c]cc(C=O)n1 + F[C](F)F | 451.3 |
| C-F | CCc1cc([C](F)F)cc(C=O)n1 + fluorine atom, [F] | 492.8 |
| C-C | CCc1cc(C(F)(F)F)c[c]n1 + formyl radical, [CH]=O | 390.7 |
| C-H | [CH2]Cc1cc(C(F)(F)F)cc(C=O)n1 + hydrogen atom, [H] | 427.7 |
| C-H | C[CH]c1cc(C(F)(F)F)cc(C=O)n1 + hydrogen atom, [H] | 366.0 |
| C-H | CCc1[c]c(C(F)(F)F)cc(C=O)n1 + hydrogen atom, [H] | 479.6 |
| C-H | CCc1cc(C(F)(F)F)[c]c(C=O)n1 + hydrogen atom, [H] | 489.6 |
| C-H | CCc1cc(C(F)(F)F)cc([C]=O)n1 + hydrogen atom, [H] | 391.7 |

CCc1cc(C)cc(C(C)=O)n1

| bond | radicals formed | enthalpy of homolysis (kJ/mol) |
| --- | --- | --- |
| C-C | methyl radical, [CH3] + [CH2]c1cc(C)cc(C(C)=O)n1 | 331.4 |
| C-C | ethyl radical, [CH2]C + CC(=O)c1cc(C)c[c]n1 | 415.9 |
| C-C | CCc1c[c]cc(C(C)=O)n1 + methyl radical, [CH3] | 433.1 |
| C-C | CCc1cc(C)c[c]n1 + acetyl radical, C[C]=O | 392.7 |
| C-C | CCc1cc(C)cc([C]=O)n1 + methyl radical, [CH3] | 369.6 |
| C-H | [CH2]Cc1cc(C)cc(C(C)=O)n1 + hydrogen atom, [H] | 426.7 |
| C-H | C[CH]c1cc(C)cc(C(C)=O)n1 + hydrogen atom, [H] | 366.8 |
| C-H | CCc1[c]c(C)cc(C(C)=O)n1 + hydrogen atom, [H] | 472.8 |
| C-H | [CH2]c1cc(CC)nc(C(C)=O)c1 + hydrogen atom, [H] | 380.7 |
| C-H | CCc1cc(C)[c]c(C(C)=O)n1 + hydrogen atom, [H] | 481.8 |
| C-H | [CH2]C(=O)c1cc(C)cc(CC)n1 + hydrogen atom, [H] | 400.0 |